# Isomers (calculated, isolated molecules, 298.15 K)

## C8H16N4OS (±0.03 eV)

isomer: enthalpy above the lowest of these (eV)
- CCN(O)[C@]1(SCC#N)CNN[C@H]1C: 1.819
- CNC(C)(C)[C@H](CN)Oc1nncs1: 0.000

## C10H17OP (±0.01 eV)

- C#C[C@H]1CCC[C@@H](P(C)(C)=O)C1: 0.022
- C#C[C@H]1CCC[C@H](P(C)(C)=O)C1: 0.000

## C9H9NO3 (±0.01 eV)

- O=C(/C=C\c1ccncc1)OCO: 0.220
- O=C(/C=C/c1ccncc1)OCO: 0.000

## C9H16BrF2NO2S (±0.011 eV)

- C[C@]1(Br)CCC[C@](C(F)F)(S(N)(=O)=O)CC1: 0.062
- C[C@]1(Br)CCC[C@@](C(F)F)(S(N)(=O)=O)CC1: 0.000

## C6H6O2 (±0.008 eV)

- C#CC[C@H]1O[C@H]1C=O: 0.067
- C#CC[C@H]1O[C@@H]1C=O: 0.000

## C15H23FO4 (±0.04 eV)

- COC(=O)[C@]1(CC(=O)C2CCCC2)OCCC[C@@]1(C)F: 0.501
- O=C(O[C@H]1CC[C@H]2CCCC[C@@H]21)[C@H]1CCO[C@H](F)[C@@H]1O: 0.000

## C9H7F3O4 (±0.011 eV)

- O=C(/C=C\c1ccco1)OCOC(F)(F)F: 0.189
- O=C(/C=C/c1ccco1)OCOC(F)(F)F: 0.000

## C13H20 (±0.02 eV)

- C(=C\[C@H]1C[C@@H]1C1CCC1)/C1CCC1: 1.837
- C#C[C@H]1CC[C@@H](CC)C[C@H]1C1CC1: 1.053
- C#CC[C@@H]1CC[C@@H](C2CCC2)CC1: 0.988
- C#CC[C@H]1C=CCC[C@@H]1C(C)(C)C: 0.856
- C1=C[C@H](C2CCC2)[C@@H](C2CC2)CC1: 0.807
- CC#C[C@H]1CCC=C[C@H]1C(C)(C)C: 0.641
- C=C(C)[C@H]1CCC=C[C@@H]1C1CCC1: 0.434
- C=C(C)[C@H]1C=CCC[C@@H]1C1CCC1: 0.414
- CC(C)(C)[C@@H]1C=C[C@H](C2CC2)C=C1: 0.390
- CC(C)[C@@H]1C=C[C@H](C2CCC2)C=C1: 0.353
- C=CC[C@@H]1C=C[C@H](C(C)(C)C)C=C1: 0.136
- C=C(C)[C@@H]1C=C[C@H](C(C)(C)C)C=C1: 0.000